Electron affinities of radicals (computed, gas phase, 298.15 K, from a machine-learned potential, ±0.5 kcal/mol)

radical                   anion                      electron affinity (kcal/mol)
[NH]NC1CCNCN1             [NH-]NC1CCNCN1             6.0
N[N]C1CCNCN1              N[N-]C1CCNCN1              8.4
NNC1CC[N]CN1              NNC1CC[N-]CN1              29.6
NNC1CCNC[N]1              NNC1CCNC[N-]1              31.2
NCC1CC(C[O])CO1           NCC1CC(C[O-])CO1           47.2
O=C(O)[CH]OC[N+](=O)[O-]  O=C(O)[CH-]OC[N+](=O)[O-]  49.3
CP(C)C1=CC=C[N]1          CP(C)c1ccc[n-]1            52.0
COC([O])CC1CO1            COC([O-])CC1CO1            59.5
[C]#CCC=COC               [C-]#CCC=COC               68.5
[NH]C(=S)CCF              [NH-]C(=S)CCF              70.6
[O]C(=O)COC[N+](=O)[O-]   O=C([O-])COC[N+](=O)[O-]   97.0